## Calculated torsional profiles (isolated molecules, the rest relaxed at each angle, atoms numbered as in the SMILES, hydrogens last, ±0.1 kcal/mol)

### CC(=O)CN=C=N

C2-C4-N5-C6 angle (degrees)  relative energy (kcal/mol)
0                            0.9
30                           0.1
60                           0.3
90                           1.6
120                          2.6
150                          3.4
180                          3.7
210                          3.4
240                          2.6
270                          1.6
300                          0.3
330                          0.1

### FC(F)(F)/C=C/c1ccccc1

C5-C6-C7-C8 angle (degrees)  relative energy (kcal/mol)
0                            0.0
30                           0.3
60                           2.2
90                           3.7
120                          2.2
150                          0.3
180                          0.0
210                          0.3
240                          2.2
270                          3.7
300                          2.2
330                          0.3